Conformers (computed, gas phase, atoms numbered as in the SMILES, hydrogens last, machine-learned potential, ±0.4 kJ/mol)

C=C[C@H]([SiH3])C[C@@H](C=C)c1cccs1:

conformer	shape	relative energy (kJ/mol)
1	C1-C2-C3-Si4 -109°; C2-C3-C5-C6 -65°; C3-C5-C6-C7 175°; C5-C6-C7-C8 -114°; C5-C6-C9-C10 -57°	0.0
2	C1-C2-C3-Si4 103°; C2-C3-C5-C6 -66°; C3-C5-C6-C7 177°; C5-C6-C7-C8 -114°; C5-C6-C9-C10 118°	0.2
3	C1-C2-C3-Si4 101°; C2-C3-C5-C6 -65°; C3-C5-C6-C7 178°; C5-C6-C7-C8 2°; C5-C6-C9-C10 -74°	2.3
4	C1-C2-C3-Si4 -105°; C2-C3-C5-C6 -175°; C3-C5-C6-C7 60°; C5-C6-C7-C8 -119°; C5-C6-C9-C10 122°	5.6
5	C1-C2-C3-Si4 111°; C2-C3-C5-C6 -173°; C3-C5-C6-C7 60°; C5-C6-C7-C8 -120°; C5-C6-C9-C10 -81°	6.7

C=CC[C@H](C=C)C[C@H](C=C)B(O)O:

conformer	shape	relative energy (kJ/mol)
1	C1-C2-C3-C4 120°; C2-C3-C4-C5 -65°; C3-C4-C5-C6 120°; C3-C4-C7-C8 177°; C4-C7-C8-C9 53°	0.0
2	C1-C2-C3-C4 112°; C2-C3-C4-C5 58°; C3-C4-C5-C6 105°; C3-C4-C7-C8 -179°; C4-C7-C8-C9 179°	2.7
3	C1-C2-C3-C4 -120°; C2-C3-C4-C5 -170°; C3-C4-C5-C6 111°; C3-C4-C7-C8 -162°; C4-C7-C8-C9 -68°	26.0
4	C1-C2-C3-C4 112°; C2-C3-C4-C5 179°; C3-C4-C5-C6 115°; C3-C4-C7-C8 -95°; C4-C7-C8-C9 -69°	27.0

C=CC[C@H](C=C)C[C@H](C=C)C(=O)O:

conformer	shape	relative energy (kJ/mol)
1	C1-C2-C3-C4 121°; C2-C3-C4-C5 -64°; C3-C4-C5-C6 124°; C3-C4-C7-C8 -177°; C4-C7-C8-C9 -173°	0.0
2	C1-C2-C3-C4 -121°; C2-C3-C4-C5 -73°; C3-C4-C5-C6 -8°; C3-C4-C7-C8 60°; C4-C7-C8-C9 -169°	7.3
3	C1-C2-C3-C4 116°; C2-C3-C4-C5 -166°; C3-C4-C5-C6 -110°; C3-C4-C7-C8 -167°; C4-C7-C8-C9 -178°	7.3
4	C1-C2-C3-C4 -123°; C2-C3-C4-C5 -171°; C3-C4-C5-C6 -13°; C3-C4-C7-C8 -178°; C4-C7-C8-C9 -180°	9.5
5	C1-C2-C3-C4 -118°; C2-C3-C4-C5 -62°; C3-C4-C5-C6 122°; C3-C4-C7-C8 -179°; C4-C7-C8-C9 59°	10.8

C=CC[C@H](C=C)C[C@@H](C=C)C(=O)O:

conformer	shape	relative energy (kJ/mol)
1	C1-C2-C3-C4 110°; C2-C3-C4-C5 -175°; C3-C4-C5-C6 119°; C3-C4-C7-C8 180°; C4-C7-C8-C9 159°	0.0
2	C1-C2-C3-C4 109°; C2-C3-C4-C5 -174°; C3-C4-C5-C6 125°; C3-C4-C7-C8 69°; C4-C7-C8-C9 168°	2.0
3	C1-C2-C3-C4 -7°; C2-C3-C4-C5 -67°; C3-C4-C5-C6 137°; C3-C4-C7-C8 -62°; C4-C7-C8-C9 -174°	2.4
4	C1-C2-C3-C4 -120°; C2-C3-C4-C5 -171°; C3-C4-C5-C6 -54°; C3-C4-C7-C8 -177°; C4-C7-C8-C9 62°	2.9
5	C1-C2-C3-C4 106°; C2-C3-C4-C5 -174°; C3-C4-C5-C6 120°; C3-C4-C7-C8 -171°; C4-C7-C8-C9 75°	3.0

C=CC[C@H](C=C)C[C@H](C=C)C(C)C:

conformer	shape	relative energy (kJ/mol)
1	C1-C2-C3-C4 122°; C2-C3-C4-C5 -64°; C3-C4-C5-C6 119°; C3-C4-C7-C8 -178°; C4-C7-C8-C9 -178°	0.0
2	C1-C2-C3-C4 -120°; C2-C3-C4-C5 -66°; C3-C4-C5-C6 118°; C3-C4-C7-C8 -78°; C4-C7-C8-C9 -73°	5.0
3	C1-C2-C3-C4 -128°; C2-C3-C4-C5 -173°; C3-C4-C5-C6 -4°; C3-C4-C7-C8 73°; C4-C7-C8-C9 -75°	6.2
4	C1-C2-C3-C4 -129°; C2-C3-C4-C5 -166°; C3-C4-C5-C6 -141°; C3-C4-C7-C8 64°; C4-C7-C8-C9 -88°	9.7
5	C1-C2-C3-C4 126°; C2-C3-C4-C5 72°; C3-C4-C5-C6 6°; C3-C4-C7-C8 -56°; C4-C7-C8-C9 -57°	10.1

C=CC[C@H](C=C)C[C@@H](C=C)C(C)C:

conformer	shape	relative energy (kJ/mol)
1	C1-C2-C3-C4 -114°; C2-C3-C4-C5 64°; C3-C4-C5-C6 115°; C3-C4-C7-C8 -171°; C4-C7-C8-C9 59°	0.0
2	C1-C2-C3-C4 -121°; C2-C3-C4-C5 -167°; C3-C4-C5-C6 -113°; C3-C4-C7-C8 -164°; C4-C7-C8-C9 69°	2.2
3	C1-C2-C3-C4 -112°; C2-C3-C4-C5 67°; C3-C4-C5-C6 119°; C3-C4-C7-C8 -55°; C4-C7-C8-C9 179°	2.4
4	C1-C2-C3-C4 109°; C2-C3-C4-C5 -174°; C3-C4-C5-C6 117°; C3-C4-C7-C8 -172°; C4-C7-C8-C9 74°	2.5
5	C1-C2-C3-C4 -7°; C2-C3-C4-C5 -70°; C3-C4-C5-C6 127°; C3-C4-C7-C8 -173°; C4-C7-C8-C9 62°	2.9